Effects of one substituent, calculated (isolated molecules, 298.15 K, ±0.5 kcal/mol)

Bond dissociation enthalpy:

| substituent | molecule | product | bond dissociation enthalpy (kcal/mol) |
| --- | --- | --- | --- |
| bromo | CCN1CC(Br)CC1=O | CCN1[CH]C(Br)CC1=O + [H] | 87.2 |
| nitro | CCN1CC([N+](=O)[O-])CC1=O | CCN1[CH]C([N+](=O)[O-])CC1=O + [H] | 89.7 |
| mercapto | CCN1CC(S)CC1=O | CCN1[CH]C(S)CC1=O + [H] | 90.7 |
| methylsulfonyl | CCN1CC(S(C)(=O)=O)CC1=O | CCN1[CH]C(S(C)(=O)=O)CC1=O + [H] | 90.8 |
| acetoxy | CCN1CC(OC(C)=O)CC1=O | CCN1[CH]C(OC(C)=O)CC1=O + [H] | 91.4 |
| acetyl | CCN1CC(C(C)=O)CC1=O | CCN1[CH]C(C(C)=O)CC1=O + [H] | 91.7 |
| aminomethyl | CCN1CC(CN)CC1=O | CCN1[CH]C(CN)CC1=O + [H] | 92.2 |
| ethyl | CCC1CC(=O)N(CC)C1 | CCC1[CH]N(CC)C(=O)C1 + [H] | 92.2 |
| benzyl | CCN1CC(Cc2ccccc2)CC1=O | CCN1[CH]C(Cc2ccccc2)CC1=O + [H] | 92.3 |
| methyl | CCN1CC(C)CC1=O | CCN1[CH]C(C)CC1=O + [H] | 92.3 |
| dimethylamino | CCN1CC(N(C)C)CC1=O | CCN1[CH]C(N(C)C)CC1=O + [H] | 92.5 |
| ethynyl | C#CC1CC(=O)N(CC)C1 | C#CC1[CH]N(CC)C(=O)C1 + [H] | 93.3 |

| substituent | molecule | product | bond dissociation enthalpy (kcal/mol) |
| --- | --- | --- | --- |
| 4-chlorophenyl | CC#CN(C(=O)O)c1ccc(Cl)cc1 | CC#C[N]c1ccc(Cl)cc1 + O=[C]O | 71.0 |
| 4-cyanophenyl | CC#CN(C(=O)O)c1ccc(C#N)cc1 | CC#C[N]c1ccc(C#N)cc1 + O=[C]O | 71.4 |
| nitro | CC#CN(C(=O)O)[N+](=O)[O-] | CC#C[N][N+](=O)[O-] + O=[C]O | 72.9 |
| trifluoromethyl | CC#CN(C(=O)O)C(F)(F)F | CC#C[N]C(F)(F)F + O=[C]O | 73.8 |
| cyanomethyl | CC#CN(CC#N)C(=O)O | CC#C[N]CC#N + O=[C]O | 79.1 |
| H | CC#CNC(=O)O | CC#C[NH] + O=[C]O | 81.0 |
| dihydroxyboryl | CC#CN(B(O)O)C(=O)O | CC#C[N]B(O)O + O=[C]O | 87.9 |

Proton affinity:

| substituent | molecule | product | proton affinity (kcal/mol) |
| --- | --- | --- | --- |
| formyl | O=Cc1nc(Cc2ccccc2)c[nH]1 | O=Cc1[nH]cc(Cc2ccccc2)[nH+]1 | 222.7 |
| carbamoyl | NC(=O)c1nc(Cc2ccccc2)c[nH]1 | NC(=O)c1[nH]cc(Cc2ccccc2)[nH+]1 | 223.4 |
| chloro | Clc1nc(Cc2ccccc2)c[nH]1 | Clc1[nH]cc(Cc2ccccc2)[nH+]1 | 227.2 |
| hydroxy | Oc1nc(Cc2ccccc2)c[nH]1 | Oc1[nH]cc(Cc2ccccc2)[nH+]1 | 227.5 |
| bromo | Brc1nc(Cc2ccccc2)c[nH]1 | Brc1[nH]cc(Cc2ccccc2)[nH+]1 | 227.6 |
| acetoxy | CC(=O)Oc1nc(Cc2ccccc2)c[nH]1 | CC(=O)Oc1[nH]cc(Cc2ccccc2)[nH+]1 | 232.9 |
| H | c1ccc(Cc2c[nH]cn2)cc1 | c1ccc(Cc2c[nH]c[nH+]2)cc1 | 233.0 |
| methylthio | CSc1nc(Cc2ccccc2)c[nH]1 | CSc1[nH]cc(Cc2ccccc2)[nH+]1 | 233.8 |
| vinyl | C=Cc1nc(Cc2ccccc2)c[nH]1 | C=Cc1[nH]cc(Cc2ccccc2)[nH+]1 | 235.3 |
| isopropyl | CC(C)c1nc(Cc2ccccc2)c[nH]1 | CC(C)c1[nH]cc(Cc2ccccc2)[nH+]1 | 239.2 |
| tert-butyl | CC(C)(C)c1nc(Cc2ccccc2)c[nH]1 | CC(C)(C)c1[nH]cc(Cc2ccccc2)[nH+]1 | 239.6 |
| dimethylamino | CN(C)c1nc(Cc2ccccc2)c[nH]1 | CN(C)c1[nH]cc(Cc2ccccc2)[nH+]1 | 241.8 |